Bond strengths (calculated, gas phase, 298.15 K, machine-learned potential, ±0.5 kcal/mol)

CC1SCC1CCO:

bond: radicals formed | bond dissociation enthalpy (kcal/mol)
O-H: CC1SCC1CC[O] + hydrogen atom, [H] | 105.1
C-H: [CH2]C1SCC1CCO + hydrogen atom, [H] | 100.7
C-H: CC1SCC1[CH]CO + hydrogen atom, [H] | 99.2
C-H: CC1SC[C]1CCO + hydrogen atom, [H] | 98.2
C-H: CC1SCC1C[CH]O + hydrogen atom, [H] | 94.9
C-O: [CH2]CC1CSC1C + hydroxyl radical, [OH] | 94.1
C-H: CC1S[CH]C1CCO + hydrogen atom, [H] | 93.3
C-H: C[C]1SCC1CCO + hydrogen atom, [H] | 92.4
C-C: CC1[CH]CS1 + [CH2]CO | 90.4
C-C: [CH2]C1CSC1C + [CH2]O | 86.0
C-C: methyl radical, [CH3] + OCCC1[CH]SC1 | 84.9

CC1SCCCC1NN:

C-H: [CH2]C1SCCCC1NN + hydrogen atom, [H] | 100.8
C-H: CC1SCC[CH]C1NN + hydrogen atom, [H] | 99.4
C-H: CC1SC[CH]CC1NN + hydrogen atom, [H] | 97.6
C-H: CC1S[CH]CCC1NN + hydrogen atom, [H] | 93.3
C-H: CC1SCCC[C]1NN + hydrogen atom, [H] | 92.8
C-H: C[C]1SCCCC1NN + hydrogen atom, [H] | 92.7
C-C: methyl radical, [CH3] + NNC1[CH]SCCC1 | 83.7
N-H: CC1SCCCC1N[NH] + hydrogen atom, [H] | 80.3
N-H: CC1SCCCC1[N]N + hydrogen atom, [H] | 78.4
C-N: CC1[CH]CCCS1 + [NH]N | 65.3
N-N: CC1SCCCC1[NH] + amino radical, [NH2] | 63.5

CC=C(NN)C1CN1:

C-H: C[C]=C(NN)C1CN1 + hydrogen atom, [H] | 109.1
C-H: CC=C(NN)C1[CH]N1 + hydrogen atom, [H] | 106.0
C-C: CC=[C]NN + [CH]1CN1 | 105.5
C-C: methyl radical, [CH3] + [CH]=C(NN)C1CN1 | 100.6
C-H: CC=C(NN)[C]1CN1 + hydrogen atom, [H] | 98.3
N-H: CC=C(NN)C1C[N]1 + hydrogen atom, [H] | 95.6
C-H: [CH2]C=C(NN)C1CN1 + hydrogen atom, [H] | 83.8
C-N: CC=[C]C1CN1 + [NH]N | 81.2
N-H: CC=C(N[NH])C1CN1 + hydrogen atom, [H] | 80.0
N-H: CC=C([N]N)C1CN1 + hydrogen atom, [H] | 74.6
N-N: CC=C([NH])C1CN1 + amino radical, [NH2] | 49.3

CC=CN1CC1:

C-H: C[C]=CN1CC1 + hydrogen atom, [H] | 109.6
C-H: CC=[C]N1CC1 + hydrogen atom, [H] | 106.2
C-C: methyl radical, [CH3] + [CH]=CN1CC1 | 105.1
C-H: CC=CN1[CH]C1 + hydrogen atom, [H] | 104.5
C-N: [CH]=CC + C1C[N]1 | 92.0
C-H: [CH2]C=CN1CC1 + hydrogen atom, [H] | 85.7

CCC(C)c1nnns1:

C-C: C[CH]CC + [c]1nnns1 | 108.3
C-H: [CH2]C(CC)c1nnns1 + hydrogen atom, [H] | 102.3
C-H: [CH2]CC(C)c1nnns1 + hydrogen atom, [H] | 102.0
C-H: C[CH]C(C)c1nnns1 + hydrogen atom, [H] | 99.2
C-C: methyl radical, [CH3] + [CH2]C(C)c1nnns1 | 90.6
C-H: CC[C](C)c1nnns1 + hydrogen atom, [H] | 85.7
C-C: CC[CH]c1nnns1 + methyl radical, [CH3] | 78.8
C-C: ethyl radical, [CH2]C + C[CH]c1nnns1 | 77.5

CCC(C)n1ncnn1:

C-H: CCC(C)n1n[c]nn1 + hydrogen atom, [H] | 120.9
C-N: C[CH]CC + C1=N[N]N=N1 | 104.5
C-H: [CH2]C(CC)n1ncnn1 + hydrogen atom, [H] | 103.4
C-H: [CH2]CC(C)n1ncnn1 + hydrogen atom, [H] | 101.9
C-H: C[CH]C(C)n1ncnn1 + hydrogen atom, [H] | 100.1
C-H: CC[C](C)n1ncnn1 + hydrogen atom, [H] | 93.0
C-C: methyl radical, [CH3] + [CH2]C(C)n1ncnn1 | 92.3
C-C: CC[CH]n1ncnn1 + methyl radical, [CH3] | 85.8
C-C: ethyl radical, [CH2]C + C[CH]n1ncnn1 | 84.4

CCC(O)C1CCC1:

O-H: CCC([O])C1CCC1 + hydrogen atom, [H] | 105.9
C-H: [CH2]CC(O)C1CCC1 + hydrogen atom, [H] | 101.2
C-H: CCC(O)C1C[CH]C1 + hydrogen atom, [H] | 100.8
C-H: CCC(O)C1[CH]CC1 + hydrogen atom, [H] | 100.1
C-H: C[CH]C(O)C1CCC1 + hydrogen atom, [H] | 99.5
C-H: CCC(O)[C]1CCC1 + hydrogen atom, [H] | 99.5
C-O: CC[CH]C1CCC1 + hydroxyl radical, [OH] | 95.5
C-H: CC[C](O)C1CCC1 + hydrogen atom, [H] | 94.3
C-C: methyl radical, [CH3] + [CH2]C(O)C1CCC1 | 90.5
C-C: CC[CH]O + [CH]1CCC1 | 88.1
C-C: ethyl radical, [CH2]C + O[CH]C1CCC1 | 85.5

CCC(O)C1CNCO1:

O-H: CCC([O])C1CNCO1 + hydrogen atom, [H] | 107.8
C-H: [CH2]CC(O)C1CNCO1 + hydrogen atom, [H] | 101.4
C-H: C[CH]C(O)C1CNCO1 + hydrogen atom, [H] | 100.0
C-O: CC[CH]C1CNCO1 + hydroxyl radical, [OH] | 97.9
C-H: CCC(O)C1[CH]NCO1 + hydrogen atom, [H] | 95.3
C-H: CCC(O)[C]1CNCO1 + hydrogen atom, [H] | 94.9
C-H: CCC(O)C1CN[CH]O1 + hydrogen atom, [H] | 94.3
C-H: CC[C](O)C1CNCO1 + hydrogen atom, [H] | 94.0
N-H: CCC(O)C1C[N]CO1 + hydrogen atom, [H] | 93.3
C-C: methyl radical, [CH3] + [CH2]C(O)C1CNCO1 | 90.6
C-C: ethyl radical, [CH2]C + O[CH]C1CNCO1 | 85.7
C-C: CC[CH]O + [CH]1CNCO1 | 85.3